One bond to hydrogen stretched or pressed: calculated positions (Å) and forces (kJ/mol/Å, ±0.9); atoms in the order of the SMILES, hydrogens last

molecule,bond,relaxed length (Å),length (Å),"force on H, away from its neighbour (kJ/mol/Å)",energy above the relaxed shape (kJ/mol)
Cc1ccc(/C=C/C=C/C=C/CC(=O)O)cc1,C4–H22,1.083,0.996,370.2,14.7
COC(F)(CC(F)F)OC,C10–H17,1.089,1.415,-434.2,95.7
CS(=O)(=O)CO[SiH2]CC(=O)O,Si7–H18,1.477,1.625,-188.0,15.5
O=[N+]([O-])[C@@H]1C[C@H]1Br,C6–H11,1.077,0.992,380.4,15.1
C#CC=C=CNC(C)=O,C8–H14,1.088,1.196,-257.8,15.5
P/C=C\S,P1–H6,1.414,1.244,523.2,38.6

**Cc1ccc(/C=C/C=C/C=C/CC(=O)O)cc1**

atom x y z Fx Fy Fz
C1 -1.797 -6.228 -2.404 3.1 -3.3 -0.1
C2 -1.450 -4.793 -2.131 0.1 1.5 -0.5
C3 -1.725 -3.793 -3.059 1.8 -6.9 7.0
C4 -1.427 -2.463 -2.787 73.9 -246.0 242.4
C5 -0.840 -2.085 -1.577 1.3 -9.2 5.0
C6 -0.544 -0.674 -1.342 -1.0 -1.7 -0.4
C7 0.033 -0.144 -0.246 0.9 -0.4 2.1
C8 0.289 1.267 -0.092 0.5 2.1 1.6
C9 0.864 1.809 1.001 0.2 -0.2 -1.1
C10 1.120 3.225 1.155 0.2 -2.8 -0.1
C11 1.698 3.762 2.238 -1.7 0.2 -1.1
C12 1.977 5.221 2.381 0.9 1.1 -0.6
C13 1.490 5.784 3.691 0.7 2.5 -0.7
O14 1.117 5.149 4.640 -0.1 0.4 0.2
O15 1.549 7.133 3.693 -0.3 -3.6 -0.7
C16 -0.560 -3.094 -0.645 -0.1 2.1 -0.7
C17 -0.860 -4.417 -0.921 -0.3 -0.2 -0.3
H18 -2.721 -6.507 -1.896 -1.3 -0.3 0.4
H19 -1.937 -6.402 -3.469 -0.3 0.3 0.6
H20 -1.013 -6.897 -2.049 -1.4 1.7 -0.8
H21 -2.175 -4.056 -4.007 -0.6 0.6 -1.1
H22 -1.631 -1.764 -3.467 -75.9 260.0 -252.4
H23 -0.826 0.003 -2.142 0.1 0.7 -0.9
H24 0.332 -0.782 0.579 -0.7 1.0 -1.5
H25 -0.005 1.917 -0.911 0.1 -0.2 -0.1
H26 1.157 1.161 1.820 0.0 0.2 0.6
H27 0.820 3.869 0.334 -0.4 1.2 -0.7
H28 1.984 3.126 3.066 0.5 -0.3 0.7
H29 1.538 5.797 1.567 0.3 -0.6 0.9
H30 3.053 5.420 2.352 -0.3 0.3 0.0
H31 1.249 7.414 4.567 -0.4 0.4 1.1
H32 -0.104 -2.845 0.302 0.4 -0.7 1.1
H33 -0.631 -5.178 -0.185 -0.1 -0.2 0.1

**COC(F)(CC(F)F)OC**

atom x y z Fx Fy Fz
C1 -1.304 -1.962 1.033 -1.1 -1.2 -2.5
O2 -1.324 -0.801 0.198 2.7 -1.8 1.3
C3 -0.332 0.101 0.435 -16.4 10.9 -0.8
F4 -0.519 0.673 1.693 2.2 -2.6 -1.2
C5 -0.478 1.224 -0.574 2.6 4.2 -1.5
C6 -0.256 0.766 -1.993 0.8 0.7 0.4
F7 1.074 0.643 -2.250 -5.2 -1.8 -7.3
F8 -0.731 1.713 -2.847 0.2 -1.1 1.1
O9 0.874 -0.553 0.442 46.4 30.8 -2.4
C10 2.016 0.240 0.750 45.4 205.1 -270.3
H11 -0.457 -2.597 0.788 -0.7 0.3 0.5
H12 -1.265 -1.677 2.081 0.0 0.4 1.3
H13 -2.234 -2.481 0.827 1.3 0.3 0.8
H14 0.213 2.034 -0.350 -3.2 -2.8 0.0
H15 -1.494 1.602 -0.488 -0.6 -2.2 0.6
H16 -0.735 -0.181 -2.228 -0.2 0.8 -0.7
H17 2.306 1.144 -0.299 -78.8 -274.4 327.4
H18 2.839 -0.458 0.854 5.5 12.9 -25.2
H19 1.873 0.777 1.686 -1.2 21.4 -21.4

**CS(=O)(=O)CO[SiH2]CC(=O)O**

atom x y z Fx Fy Fz
C1 2.368 -0.233 -0.915 1.2 1.3 -0.5
S2 1.831 0.520 0.581 2.6 2.0 1.5
O3 0.871 1.545 0.239 0.0 -1.2 0.1
O4 2.957 0.857 1.397 -2.7 -0.8 -1.7
C5 0.935 -0.786 1.421 2.1 1.7 3.6
O6 -0.120 -1.246 0.646 -8.9 1.7 4.7
Si7 -1.713 -0.829 0.842 -21.9 33.4 167.2
C8 -2.188 0.671 -0.163 -2.0 3.6 7.5
C9 -1.856 0.493 -1.622 2.0 -3.6 -4.2
O10 -2.584 -0.055 -2.404 0.2 1.1 1.5
O11 -0.650 0.948 -2.007 -2.7 -0.7 -0.5
H12 2.863 0.553 -1.482 0.2 -0.9 0.6
H13 3.067 -1.029 -0.675 0.4 -0.1 0.1
H14 1.500 -0.602 -1.455 -1.2 -0.3 -0.7
H15 0.629 -0.333 2.370 -0.4 -1.2 -1.6
H16 1.648 -1.587 1.614 -0.2 0.0 -0.8
H17 -2.477 -2.000 0.399 0.8 1.5 4.4
H18 -1.942 -0.505 2.418 27.6 -37.3 -182.2
H19 -1.712 1.554 0.260 -0.2 -0.3 -0.4
H20 -3.271 0.773 -0.077 1.6 -0.9 0.1
H21 -0.178 1.327 -1.247 1.8 1.2 1.6

**O=[N+]([O-])[C@@H]1C[C@H]1Br**

atom x y z Fx Fy Fz
O1 1.369 -1.556 -0.393 1.0 1.0 -0.2
N2 0.440 -1.477 0.399 -1.4 2.6 0.1
O3 0.114 -2.338 1.199 -0.1 -2.1 1.3
C4 -0.353 -0.246 0.397 -3.3 3.4 -3.3
C5 -0.550 0.446 -0.925 -3.2 -0.6 3.9
C6 0.380 1.020 0.084 -369.0 19.6 60.6
Br7 -0.104 2.584 1.047 -0.4 0.2 0.4
H8 -1.132 -0.269 1.139 0.3 0.1 -0.5
H9 -1.509 0.918 -1.069 0.4 -0.4 0.4
H10 -0.094 -0.020 -1.784 0.9 0.1 -0.3
H11 1.355 0.945 -0.080 374.5 -23.9 -62.4

**C#CC=C=CNC(C)=O**

atom x y z Fx Fy Fz
C1 -0.883 -1.755 4.107 -1.1 0.4 2.1
C2 -0.089 -1.587 3.215 0.6 -0.5 -0.5
C3 0.876 -1.431 2.172 0.4 -3.3 3.2
C4 0.805 -0.493 1.254 0.5 5.0 -5.1
C5 0.761 0.444 0.342 -0.3 -2.9 1.0
N6 0.108 0.305 -0.887 -0.3 -0.5 1.3
C7 0.103 1.316 -1.814 -2.2 -15.1 3.0
C8 -0.685 1.033 -3.067 -55.3 -222.0 -23.1
O9 0.680 2.367 -1.625 -0.7 3.3 -3.1
H10 -1.585 -1.887 4.893 0.8 0.1 -1.7
H11 1.702 -2.135 2.159 -0.7 0.5 -0.1
H12 1.233 1.407 0.474 0.4 1.2 1.2
H13 -0.382 -0.549 -1.083 0.7 1.8 -0.7
H14 -0.980 -0.120 -3.186 62.8 248.9 24.2
H15 -0.097 1.350 -3.923 -1.6 -8.9 -1.3
H16 -1.594 1.630 -3.043 -4.0 -8.0 -0.7

**P/C=C\S**

atom x y z Fx Fy Fz
P1 0.774 1.326 0.168 -27.5 2.3 514.2
C2 -0.634 0.195 0.361 -2.3 -4.7 2.5
C3 -0.564 -1.124 0.143 -2.7 3.2 -0.5
S4 0.817 -2.032 -0.432 1.2 -1.2 0.5
H5 0.041 2.526 0.248 1.1 2.2 5.5
H6 0.828 1.332 -1.075 27.3 -1.3 -522.5
H7 -1.569 0.594 0.732 1.9 -1.2 0.4
H8 -1.427 -1.757 0.304 0.5 0.4 -0.5
H9 1.729 -1.060 -0.280 0.5 0.2 0.4